**Proton affinities (computed, isolated molecules, 298.15 K, ±0.02 eV)**

C=NC(=O)CCCO

| ion formed | atom | proton affinity (eV) |
| --- | --- | --- |
| C=[NH+]C(=O)CCCO | N | 9.471 |
| C=NC(=[OH+])CCCO | O | 9.089 |

C=CC([SiH3])OC(C)=N

| ion formed | atom | proton affinity (eV) |
| --- | --- | --- |
| C=CC([SiH3])OC(C)=[NH2+] | N | 9.849 |
| C=CC([SiH3])[OH+]C(C)=N | O | 8.080 |